**Electron affinities of radicals (calculated, gas phase, 298.15 K, machine-learned potential, ±2 kJ/mol)**

radical: anion; electron affinity (kJ/mol)
CC(=O)NCN(C)C(=O)[CH]N: CC(=O)NCN(C)C(=O)[CH-]N; 122
C=CN(C)[CH]C(=O)OC: C=CN(C)[CH-]C(=O)OC; 130
[NH]Nc1cnncc1Cl: [NH-]Nc1cnncc1Cl; 145
O=C1CCC(Cc2ccccc2)C[C]1C1CC1: O=C1CCC(Cc2ccccc2)C[C-]1C1CC1; 149
O=C1[CH]CC(Cc2ccccc2)CC1C1CC1: O=C1[CH-]CC(Cc2ccccc2)CC1C1CC1; 167
[CH2]C(=O)NCN(C)C(=O)CN: [CH2-]C(=O)NCN(C)C(=O)CN; 184
N[N]c1cnncc1Cl: N[N-]c1cnncc1Cl; 217
CC(=O)[N]CN(C)C(=O)CN: CC(=O)[N-]CN(C)C(=O)CN; 316
[C]#Cc1cccc(C(=O)OCN(C)C)c1: [C-]#Cc1cccc(C(=O)OCN(C)C)c1; 327